Isomers, computed (gas phase, 298.15 K)

C16H21N7O (±4 kJ/mol)

isomer: enthalpy above the lowest of these (kJ/mol)
C[C@@H]1C[C@@]2(NC(=O)Nc3ccnc4ncccc34)N[C@H]2CN1CN: 130
CN(c1ccc2c(c1)CCCC2)[C@@]1(NC(=O)n2ncnn2)C[C@@H]1N: 259
CN(C(=O)NC1CCCC1)c1ncnc(N(C)c2cccnc2)n1: 0

C16H19F3N4 (±1.4 kJ/mol)

FC(F)(F)[C@@H]1CCCC[C@@H]1CCNc1cccc2nnncc12: 4
FC(F)(F)[C@@H]1CCCC[C@H]1CCNc1cccc2nnncc12: 0

C10H20S (±0.9 kJ/mol)

CC(C)(C)[C@H]1CC[C@@H](S)CC1: 5
CC(C)(C)[C@H]1CC[C@H](S)CC1: 0

C14H21N3O2S (±1.3 kJ/mol)

O=S(=O)(Nc1cccnc1)[C@@H]1CCCC[C@H]2NCC[C@H]12: 13
O=S(=O)(Nc1cccnc1)[C@@H]1CCCC[C@@H]2NCC[C@@H]21: 5
O=S(=O)(Nc1cccnc1)[C@@H]1CCCC[C@H]2NCC[C@@H]12: 14
O=S(=O)(Nc1cccnc1)[C@@H]1CCCC[C@@H]2NCC[C@H]21: 0

C6H8FNO (±0.8 kJ/mol)

C=C(C)/C=N\C(=O)CF: 9
C=C(C)/C=N/C(=O)CF: 0

C14H22N2O (±1.1 kJ/mol)

c1onnc1CCC[C@@]12CCCCC[C@H]1CC2: 8
c1onnc1CCC[C@@]12CCCCC[C@@H]1CC2: 0

C8H11FO3 (±0.9 kJ/mol)

C=C(CF)CO/C=C/CC(=O)O: 1
C=C(CF)CO/C=C\CC(=O)O: 0

C17H23N5O2 (±1.4 kJ/mol)

NN[C@@]1(C/C(=C\c2cnn[nH]2)[C@@H](O)c2ccccc2)CCCOC1: 0
NN[C@@]1(C/C(=C/c2cnn[nH]2)[C@@H](O)c2ccccc2)CCCOC1: 4
NN[C@@]1(C/C(=C\c2cnn[nH]2)[C@H](O)c2ccccc2)CCCOC1: 24
NN[C@@]1(C/C(=C/c2cnn[nH]2)[C@H](O)c2ccccc2)CCCOC1: 7